A distorted molecule, computed positions (Å) and forces (eV/Å, ±0.009). Atoms in the order of the SMILES, hydrogens last

C=C[C@@H](CC#N)O/C=C\O

Energy above the relaxed shape: 0.383 eV

| atom | x (Å) | y (Å) | z (Å) | Fx (eV/Å) | Fy (eV/Å) | Fz (eV/Å) |
| --- | --- | --- | --- | --- | --- | --- |
| C1 | 2.458 | 1.074 | 0.070 | 0.037 | -0.015 | -0.002 |
| C2 | 1.255 | 1.622 | -0.065 | -0.010 | -0.041 | 0.027 |
| C3 | -0.031 | 0.937 | 0.275 | -0.103 | -0.006 | -0.046 |
| C4 | -0.958 | 0.838 | -0.949 | 0.006 | -0.020 | 0.027 |
| C5 | -0.377 | -0.045 | -1.957 | 0.050 | -0.075 | -0.084 |
| N6 | 0.098 | -0.784 | -2.710 | -0.039 | 0.072 | 0.063 |
| O7 | 0.245 | -0.357 | 0.777 | 1.410 | 0.171 | -1.134 |
| C8 | -0.779 | -1.004 | 1.330 | -1.724 | 4.553 | 4.958 |
| C9 | -1.239 | -2.157 | 1.022 | -0.471 | -2.806 | -1.474 |
| O10 | -0.746 | -2.847 | -0.030 | 0.015 | -0.663 | -0.471 |
| H11 | 3.345 | 1.623 | -0.208 | 0.000 | 0.005 | 0.001 |
| H12 | 2.576 | 0.074 | 0.457 | -0.005 | -0.005 | -0.003 |
| H13 | 1.149 | 2.626 | -0.457 | -0.015 | 0.004 | 0.006 |
| H14 | -0.564 | 1.517 | 1.038 | -0.025 | -0.045 | 0.039 |
| H15 | -1.922 | 0.429 | -0.647 | -0.007 | 0.003 | 0.000 |
| H16 | -1.123 | 1.825 | -1.377 | -0.004 | 0.014 | 0.005 |
| H17 | -1.243 | -0.440 | 2.270 | 0.871 | -1.257 | -1.969 |
| H18 | -2.015 | -2.681 | 1.555 | 0.056 | 0.191 | 0.063 |
| H19 | -0.088 | -2.301 | -0.478 | -0.041 | -0.083 | -0.008 |

Bond to hydrogen, length, relaxed length, force on H away from its neighbour:
C1–H11 1.080 1.080 0.002
C1–H12 1.079 1.079 0.003
C2–H13 1.083 1.083 0.003
C3–H14 1.097 1.097 0.015
C4–H15 1.090 1.090 0.005
C4–H16 1.088 1.088 0.011
C8–H17 1.190 1.082 -2.490
C9–H18 1.077 1.077 -0.102
O10–H19 0.965 0.965 -0.071